Calculated conformers (gas phase, atoms numbered as in the SMILES, hydrogens last, from a machine-learned potential, ±0.4 kJ/mol):

**N#CC/C=C/Cc1ccc(C#N)cc1**

conformer: shape, energy above the lowest (kJ/mol)
- 1: C2-C3-C4-C5 0°; C4-C5-C6-C7 0°; C5-C6-C7-C8 89°, 0.0
- 2: C2-C3-C4-C5 -1°; C4-C5-C6-C7 120°; C5-C6-C7-C8 -88°, 2.5
- 3: C2-C3-C4-C5 -122°; C4-C5-C6-C7 -118°; C5-C6-C7-C8 53°, 3.9
- 4: C2-C3-C4-C5 120°; C4-C5-C6-C7 -1°; C5-C6-C7-C8 86°, 4.1
- 5: C2-C3-C4-C5 123°; C4-C5-C6-C7 -119°; C5-C6-C7-C8 69°, 4.9

**N#CC/C=C\Cc1ccc(C#N)cc1**

- 1: C2-C3-C4-C5 -77°; C4-C5-C6-C7 122°; C5-C6-C7-C8 -76°, 0.0
- 2: C2-C3-C4-C5 -71°; C4-C5-C6-C7 124°; C5-C6-C7-C8 95°, 0.0
- 3: C2-C3-C4-C5 54°; C4-C5-C6-C7 54°; C5-C6-C7-C8 51°, 2.4
- 4: C2-C3-C4-C5 120°; C4-C5-C6-C7 115°; C5-C6-C7-C8 -53°, 3.8

**C#COB(O)Oc1nnc(Cl)nc1N(NC(F)(F)F)C(F)(F)F**

- 1: C2-O3-B4-O5 180°; O3-B4-O5-H25 180°; O3-B4-O6-C7 180°; B4-O6-C7-N8 1°; N12-C13-N14-N15 23°; hydrogen bond O5-H···N8 1.96 Å, 0.0
- 2: C2-O3-B4-O5 -179°; O3-B4-O5-H25 -179°; O3-B4-O6-C7 -178°; B4-O6-C7-N8 -5°; N12-C13-N14-N15 137°; hydrogen bond O5-H···N8 1.98 Å, 6.7
- 3: C2-O3-B4-O5 0°; O3-B4-O5-H25 2°; O3-B4-O6-C7 -175°; B4-O6-C7-N8 -105°; N12-C13-N14-N15 23°, 11.1
- 4: C2-O3-B4-O5 -170°; O3-B4-O5-H25 2°; O3-B4-O6-C7 45°; B4-O6-C7-N8 30°; N12-C13-N14-N15 22°, 15.7
- 5: C2-O3-B4-O5 -172°; O3-B4-O5-H25 0°; O3-B4-O6-C7 51°; B4-O6-C7-N8 18°; N12-C13-N14-N15 -146°, 28.3